Calculated positions (Å) and forces (eV/Å, ±0.009), distorted molecules. Atoms in the order of the SMILES, hydrogens last

O=CN(CCF)CCc1ccccc1

Energy above the relaxed shape: 2.66 eV

atom x y z Fx Fy Fz
O1 0.39 2.50 -1.21 0.77 1.86 -1.60
C2 -0.23 1.85 -0.44 1.44 -3.08 2.90
N3 0.34 1.22 0.68 1.14 2.57 -1.49
C4 1.82 1.51 0.93 -2.74 -1.79 -0.90
C5 1.99 2.80 1.59 0.14 -0.95 4.13
F6 1.40 2.65 2.99 0.85 0.43 -2.36
C7 -0.47 0.39 1.52 4.58 -1.58 1.47
C8 -0.12 -1.07 1.21 -1.05 -2.55 0.80
C9 -0.48 -1.60 -0.19 -4.44 2.35 5.25
C10 0.35 -1.33 -1.18 -3.35 -2.22 -5.41
C11 -0.14 -1.65 -2.47 0.59 0.05 -0.52
C12 -1.48 -2.04 -2.75 5.30 0.98 -3.45
C13 -2.28 -2.14 -1.77 -7.11 -0.58 8.18
C14 -1.88 -1.81 -0.38 1.49 -1.63 -3.12
H15 -1.20 1.42 -0.53 -1.68 0.30 -0.57
H16 2.29 1.55 -0.04 0.19 0.09 -0.56
H17 2.20 0.61 1.43 0.18 0.61 0.40
H18 1.51 3.62 1.16 -0.92 0.92 -0.70
H19 3.03 3.03 1.79 0.40 0.10 -0.03
H20 -0.11 0.55 2.59 -1.13 0.13 -1.13
H21 -1.46 0.60 1.33 -2.37 0.44 -0.06
H22 0.92 -1.34 1.40 0.40 0.66 0.01
H23 -0.63 -1.74 1.96 0.12 0.64 -0.53
H24 1.31 -1.19 -1.06 4.70 1.11 0.68
H25 0.57 -1.68 -3.29 -0.13 0.32 0.00
H26 -1.78 -2.26 -3.74 -0.11 -0.24 -0.91
H27 -3.42 -2.49 -1.80 2.62 0.84 -0.50
H28 -2.57 -1.99 0.44 0.13 0.24 0.01

CC(=O)/N=C\C=C\OC(C)=O

Energy above the relaxed shape: 0.38 eV

atom x y z Fx Fy Fz
C1 3.96 -1.02 -0.04 -0.02 -0.02 -0.02
C2 3.11 0.07 0.56 0.09 0.02 -0.07
O3 3.16 1.23 0.21 -0.03 -0.02 0.03
N4 2.32 -0.37 1.63 -0.14 0.04 -0.02
C5 1.05 -0.31 1.57 0.12 -0.09 0.22
C6 0.25 0.12 0.43 -0.48 0.16 -0.44
C7 -1.08 0.05 0.51 -0.79 0.73 -1.87
O8 -1.93 0.50 -0.64 3.80 -1.26 3.35
C9 -3.21 0.35 -0.39 -1.64 0.45 -1.18
C10 -3.90 0.86 -1.62 -0.82 0.02 -0.10
O11 -3.73 -0.08 0.60 0.18 -0.17 0.42
H12 3.32 -1.84 -0.37 0.01 0.00 0.00
H13 4.52 -0.62 -0.88 0.00 0.00 0.01
H14 4.63 -1.41 0.71 0.00 0.00 0.01
H15 0.50 -0.63 2.45 0.00 0.00 -0.01
H16 0.73 0.51 -0.46 0.04 0.01 -0.02
H17 -1.62 -0.31 1.38 -0.21 0.09 -0.24
H18 -4.97 0.78 -1.49 -0.06 0.04 -0.10
H19 -3.58 0.27 -2.47 -0.02 0.00 0.01
H20 -3.61 1.89 -1.80 -0.03 -0.01 0.02